## Calculated conformers (isolated molecules, atoms numbered as in the SMILES, hydrogens last, ±0.1 kcal/mol)

### O=C(Nc1ccccn1)[C@H]1CCC[C@H](NO)C1

| conformer | shape | relative energy (kcal/mol) |
| --- | --- | --- |
| 1 | O1-C2-N3-C4 2°; C2-N3-C4-C5 0°; O1-C2-C10-C11 -78°; C13-C14-N15-O16 72°; C14-N15-O16-H32 -127°; C2 on C10 equatorial; N15 on C14 axial | 0.00 |
| 2 | O1-C2-N3-C4 2°; C2-N3-C4-C5 0°; O1-C2-C10-C11 -118°; C13-C14-N15-O16 73°; C14-N15-O16-H32 -125°; C2 on C10 axial; N15 on C14 equatorial | 0.88 |
| 3 | O1-C2-N3-C4 -3°; C2-N3-C4-C5 3°; O1-C2-C10-C11 -29°; C13-C14-N15-O16 -173°; C14-N15-O16-H32 -125°; C2 on C10 equatorial; N15 on C14 axial | 0.98 |
| 4 | O1-C2-N3-C4 0°; C2-N3-C4-C5 -4°; O1-C2-C10-C11 -8°; C13-C14-N15-O16 73°; C14-N15-O16-H32 -123°; C2 on C10 axial; N15 on C14 equatorial | 1.26 |
| 5 | O1-C2-N3-C4 1°; C2-N3-C4-C5 -2°; O1-C2-C10-C11 121°; C13-C14-N15-O16 166°; C14-N15-O16-H32 126°; C2 on C10 equatorial; N15 on C14 axial | 1.32 |

### O=C(Nc1ccccn1)[C@H]1CCC[C@@H](NO)C1

| conformer | shape | relative energy (kcal/mol) |
| --- | --- | --- |
| 1 | O1-C2-N3-C4 -1°; C2-N3-C4-C5 1°; O1-C2-C10-C11 -48°; C13-C14-N15-O16 179°; C14-N15-O16-H32 125°; C2 on C10 equatorial; N15 on C14 equatorial | 0.00 |
| 2 | O1-C2-N3-C4 1°; C2-N3-C4-C5 -1°; O1-C2-C10-C11 -72°; C13-C14-N15-O16 54°; C14-N15-O16-H32 123°; C2 on C10 equatorial; N15 on C14 equatorial | 0.55 |
| 3 | O1-C2-N3-C4 -3°; C2-N3-C4-C5 3°; O1-C2-C10-C11 -50°; C13-C14-N15-O16 54°; C14-N15-O16-H32 123°; C2 on C10 equatorial; N15 on C14 equatorial | 0.57 |
| 4 | O1-C2-N3-C4 1°; C2-N3-C4-C5 0°; O1-C2-C10-C11 119°; C13-C14-N15-O16 178°; C14-N15-O16-H32 125°; C2 on C10 equatorial; N15 on C14 equatorial | 1.33 |
| 5 | O1-C2-N3-C4 -175°; C2-N3-C4-C5 175°; O1-C2-C10-C11 -100°; C13-C14-N15-O16 -74°; C14-N15-O16-H32 125°; C2 on C10 equatorial; N15 on C14 equatorial | 3.93 |

### O=C(Nc1ccccn1)C1CCCCCC1

| conformer | shape | relative energy (kcal/mol) |
| --- | --- | --- |
| 1 | O1-C2-N3-C4 2°; C2-N3-C4-C5 -1°; O1-C2-C10-C11 28° | 0.00 |
| 2 | O1-C2-N3-C4 -2°; C2-N3-C4-C5 1°; O1-C2-C10-C11 -29° | 0.17 |
| 3 | O1-C2-N3-C4 2°; C2-N3-C4-C5 -4°; O1-C2-C10-C11 140° | 0.71 |
| 4 | O1-C2-N3-C4 -2°; C2-N3-C4-C5 4°; O1-C2-C10-C11 -149° | 0.91 |
| 5 | O1-C2-N3-C4 1°; C2-N3-C4-C5 -2°; O1-C2-C10-C11 124° | 0.96 |

### O=C(Nc1ccccn1)N[C@H]1CC[C@H]2NCC[C@H]2CO1

| conformer | shape | relative energy (kcal/mol) |
| --- | --- | --- |
| 1 | O1-C2-N3-C4 0°; C2-N3-C4-C5 10°; O1-C2-N10-C11 -158°; C2-N10-C11-C12 164°; hydrogen bond N3-H···O20 2.06 Å | 0.00 |
| 2 | O1-C2-N3-C4 3°; C2-N3-C4-C5 8°; O1-C2-N10-C11 -159°; C2-N10-C11-C12 162°; hydrogen bond N3-H···O20 2.08 Å | 2.29 |
| 3 | O1-C2-N3-C4 172°; C2-N3-C4-C5 -173°; O1-C2-N10-C11 -15°; C2-N10-C11-C12 158°; hydrogen bond N10-H···N9 1.93 Å | 3.57 |
| 4 | O1-C2-N3-C4 179°; C2-N3-C4-C5 -179°; O1-C2-N10-C11 -4°; C2-N10-C11-C12 98°; hydrogen bond N10-H···N9 1.94 Å | 4.70 |

### O=C(Nc1ccccn1)N[C@H]1CC[C@H]2NCC[C@@H]2CO1

| conformer | shape | relative energy (kcal/mol) |
| --- | --- | --- |
| 1 | O1-C2-N3-C4 175°; C2-N3-C4-C5 -178°; O1-C2-N10-C11 -12°; C2-N10-C11-C12 160°; hydrogen bond N10-H···N9 1.94 Å | 0.00 |
| 2 | O1-C2-N3-C4 -3°; C2-N3-C4-C5 8°; O1-C2-N10-C11 -16°; C2-N10-C11-C12 162° | 2.00 |
| 3 | O1-C2-N3-C4 2°; C2-N3-C4-C5 13°; O1-C2-N10-C11 -155°; C2-N10-C11-C12 161°; hydrogen bond N3-H···O20 2.09 Å | 2.08 |
| 4 | O1-C2-N3-C4 178°; C2-N3-C4-C5 -178°; O1-C2-N10-C11 -3°; C2-N10-C11-C12 88°; hydrogen bond N10-H···N9 1.94 Å | 2.09 |
| 5 | O1-C2-N3-C4 -1°; C2-N3-C4-C5 12°; O1-C2-N10-C11 -163°; C2-N10-C11-C12 161°; hydrogen bond N3-H···O20 2.14 Å | 2.25 |

### O=C(Nc1ccccn1)Nc1c[nH]nn1

| conformer | shape | relative energy (kcal/mol) |
| --- | --- | --- |
| 1 | O1-C2-N3-C4 -179°; C2-N3-C4-C5 180°; O1-C2-N10-C11 0°; C2-N10-C11-C12 0°; hydrogen bond N10-H···N9 1.90 Å | 0.00 |
| 2 | O1-C2-N3-C4 -1°; C2-N3-C4-C5 1°; O1-C2-N10-C11 0°; C2-N10-C11-C12 0° | 3.13 |
| 3 | O1-C2-N3-C4 0°; C2-N3-C4-C5 0°; O1-C2-N10-C11 -180°; C2-N10-C11-C12 180°; hydrogen bond N3-H···N15 1.94 Å | 4.45 |
| 4 | O1-C2-N3-C4 180°; C2-N3-C4-C5 -39°; O1-C2-N10-C11 0°; C2-N10-C11-C12 -2° | 5.87 |
| 5 | O1-C2-N3-C4 -2°; C2-N3-C4-C5 -7°; O1-C2-N10-C11 175°; C2-N10-C11-C12 -32° | 6.49 |